Reaction energies, computed (isolated molecules, 298.15 K, machine-learned potential, ±0.02 eV)

| reaction | type | ΔH (eV) | Gibbs energy of reaction (eV) |
| --- | --- | --- | --- |
| CP(C)CC=S + ClCl → CP(C)C(Cl)C=S + Cl | chlorination of a saturated carbon | -1.171 | -1.144 |
| CP(C)CC=S + ClCl → CP(CCl)CC=S + Cl | chlorination of a saturated carbon | -1.144 | -1.122 |
| CP(C)CC=S + C → C=S + CCP(C)C | exchange of groups with methane | 0.447 | 0.379 |
| CP(C)CC=S + C → CC=S + CP(C)C | exchange of groups with methane | 0.139 | 0.068 |